Torsional energies, calculated (isolated molecules, the rest relaxed at each angle, atoms numbered as in the SMILES, hydrogens last, ±0.1 kcal/mol)

O[C@@H]1CCO1:

H6-O1-C2-C3 angle (degrees)	energy (kcal/mol)
-150	1.3
-120	2.6
-90	3.5
-60	4.2
-30	4.5
0	2.9
30	0.6
60	0.0
90	1.1
120	1.7
150	0.8
180	0.4

C/N=C/C=O:

N2-C3-C4-O5 angle (degrees)	energy (kcal/mol)
-150	1.3
-120	4.6
-90	7.5
-60	7.1
-30	6.0
0	5.7
30	6.0
60	7.1
90	7.5
120	4.6
150	1.3
180	0.0